## Enthalpies of homolysis, computed (isolated molecules, 298.15 K, machine-learned potential, ±0.5 kcal/mol)

### CN(C)c1ccc(Cc2ccccc2)[nH]1

bond: radicals formed, enthalpy of homolysis (kcal/mol)
- C-H: CN(C)c1[c]cc(Cc2ccccc2)[nH]1 + [H], 119.3
- C-H: CN(C)c1c[c]c(Cc2ccccc2)[nH]1 + [H], 118.9
- C-H: CN(C)c1ccc(Cc2cc[c]cc2)[nH]1 + [H], 112.8
- C-H: CN(C)c1ccc(Cc2[c]cccc2)[nH]1 + [H], 112.5
- C-H: CN(C)c1ccc(Cc2c[c]ccc2)[nH]1 + [H], 112.4
- C-N: C[N]C + [c]1ccc(Cc2ccccc2)[nH]1, 101.0
- C-C: CN(C)c1cc[c][nH]1 + [CH2]c1ccccc1, 98.6
- C-H: [CH2]N(C)c1ccc(Cc2ccccc2)[nH]1 + [H], 91.0
- C-C: [CH2]c1ccc(N(C)C)[nH]1 + [c]1ccccc1, 87.1
- C-H: CN(C)c1ccc([CH]c2ccccc2)[nH]1 + [H], 78.1
- N-H: CN(C)C1=CC=C(Cc2ccccc2)[N]1 + [H], 75.1
- C-N: [CH3] + C[N]c1ccc(Cc2ccccc2)[nH]1, 59.4

### CN(C)c1ccc(Cl)[nH]1

- C-H: CN(C)c1c[c]c(Cl)[nH]1 + [H], 120.2
- C-H: CN(C)c1[c]cc(Cl)[nH]1 + [H], 119.5
- C-N: C[N]C + Clc1cc[c][nH]1, 101.3
- C-Cl: CN(C)c1cc[c][nH]1 + [Cl], 101.2
- C-H: [CH2]N(C)c1ccc(Cl)[nH]1 + [H], 91.4
- N-H: CN(C)C1=CC=C(Cl)[N]1 + [H], 71.9
- C-N: [CH3] + C[N]c1ccc(Cl)[nH]1, 59.8